## Computed electron affinities of radicals (isolated molecules, 298.15 K, ±1.9 kJ/mol)

radical: anion | electron affinity (kJ/mol)
CC(C)(CBr)C([O])=O: CC(C)(CBr)C(=O)[O-] | 369.3